## Enthalpies of isomers, computed (isolated molecules, 298.15 K)

### C10H18S2 (±0.01 eV)

| isomer | enthalpy above the lowest of these (eV) |
| --- | --- |
| CC(C)(C)[C@@]12CCS[C@H]1CCS2 | 0.770 |
| CC(C)(C)[C@@]12CCS[C@@H]1CCS2 | 0.000 |

### C5H10O2S (±0.016 eV)

| isomer | enthalpy above the lowest of these (eV) |
| --- | --- |
| CC[C@@H](C=O)[S@@](C)=O | 1.638 |
| COC[C@@H](C=O)SC | 1.623 |
| CSC[C@@H](C=O)CO | 1.154 |
| CC[C@@H](SC)C(=O)O | 0.026 |
| CCC[C@@H](S)C(=O)O | 0.000 |

### C12H16O (±0.01 eV)

| isomer | enthalpy above the lowest of these (eV) |
| --- | --- |
| C#C[C@@H](C=C)C[C@H](C=C)CC(C)=O | 0.002 |
| C#C[C@@H](C=C)C[C@@H](C=C)CC(C)=O | 0.000 |

### C4H5NO (±0.007 eV)

| isomer | enthalpy above the lowest of these (eV) |
| --- | --- |
| C1=N[C@@H]1[C@H]1CO1 | 0.031 |
| C1=N[C@@H]1[C@@H]1CO1 | 0.000 |

### C14H25N3O4 (±0.013 eV)

| isomer | enthalpy above the lowest of these (eV) |
| --- | --- |
| COC(=O)[C@@H]1[C@@H](CN[C@@H]2CN[C@@H]2OC)CCC[C@H]1C(N)=O | 0.080 |
| COC(=O)[C@@H]1[C@@H](CN[C@H]2CN[C@@H]2OC)CCC[C@@H]1C(N)=O | 0.072 |
| COC(=O)[C@@H]1[C@@H](CN[C@@H]2CN[C@H]2OC)CCC[C@H]1C(N)=O | 0.012 |
| COC(=O)[C@@H]1[C@@H](CN[C@@H]2CN[C@@H]2OC)CCC[C@@H]1C(N)=O | 0.000 |

### C8H15FO (±0.009 eV)

| isomer | enthalpy above the lowest of these (eV) |
| --- | --- |
| CC(C)(C)[C@@H]1CO[C@H](F)C1 | 0.020 |
| CC(C)(C)[C@@H]1CO[C@@H](F)C1 | 0.000 |

### C8H12N2O2 (±0.01 eV)

| isomer | enthalpy above the lowest of these (eV) |
| --- | --- |
| CC(=O)N[C@@H]1CCCO[C@H]1C#N | 0.068 |
| CC(=O)N[C@@H]1CCCO[C@@H]1C#N | 0.000 |

### C8H9BClNO3 (±0.01 eV)

| isomer | enthalpy above the lowest of these (eV) |
| --- | --- |
| O/N=C(/CB(O)O)c1ccc(Cl)cc1 | 0.147 |
| O/N=C(\CB(O)O)c1ccc(Cl)cc1 | 0.000 |